# Calculated electron affinities of radicals (gas phase, 298.15 K, ±0.03 eV)

radical	anion	electron affinity (eV)
[C]#Cc1cc(-c2ccccc2)oc1CO	[C-]#Cc1cc(-c2ccccc2)oc1CO	3.353
C#Cc1cc(-c2ccccc2)oc1C[O]	C#Cc1cc(-c2ccccc2)oc1C[O-]	2.314
[CH2]S(=O)(=O)c1ncccc1[Si](C)(C)C	[CH2-]S(=O)(=O)c1ncccc1[Si](C)(C)C	2.482
CC(C)(CC#CC[O])n1nnc(Br)n1	CC(C)(CC#CC[O-])n1nnc(Br)n1	2.532
[CH2]C(=O)OC1CC(c2ccccc2)OC1=O	[CH2-]C(=O)OC1CC(c2ccccc2)OC1=O	2.304
CC(=O)O[C]1CC(c2ccccc2)OC1=O	CC(=O)O[C-]1CC(c2ccccc2)OC1=O	2.151
[O]Cc1ccc(CO)nn1	[O-]Cc1ccc(CO)nn1	2.586
[CH2]C(=O)NC=CC1CC1OC(C)=O	[CH2-]C(=O)NC=CC1CC1OC(C)=O	1.731
CC(=O)[N]C=CC1CC1OC(C)=O	CC(=O)[N-]C=CC1CC1OC(C)=O	2.389
[CH2]C(=O)OC1CC1C=CNC(C)=O	[CH2-]C(=O)OC1CC1C=CNC(C)=O	2.602
[CH2]S(=O)(=O)c1cc(CC)cc(C(F)(F)F)n1	[CH2-]S(=O)(=O)c1cc(CC)cc(C(F)(F)F)n1	2.612